Proton affinities (computed, gas phase, 298.15 K, machine-learned potential, ±2 kJ/mol)

O=C(NC1CCCSCC1)NS(=O)(=O)c1c(C(F)(F)F)noc1F

ion formed: atom | proton affinity (kJ/mol)
O=S(=O)(NC(=[OH+])NC1CCCSCC1)c1c(C(F)(F)F)noc1F: O | 881.8
O=C(NC1CCC[SH+]CC1)NS(=O)(=O)c1c(C(F)(F)F)noc1F: S | 856.2
O=C(NC1CCCSCC1)NS(=O)(=O)c1c(C(F)(F)F)[nH+]oc1F: N | 774.8

CC(=O)OCNC(=O)C(N)O

CC(=O)OCNC(=O)C([NH3+])O: N | 912.5
CC(=O)OCNC(=[OH+])C(N)O: O | 896.1

COc1cccc2cc(CO)[nH]c12

C[OH+]c1cccc2cc(CO)[nH]c12: O | 795.0